Vibrations (computed, gas phase, harmonic)

CC(=O)Oc1ccc(C(C)=O)[nH]1, C8H9NO3

Frequencies (harmonic, cm-1): 36, 48, 62, 81, 106, 114, 152, 214, 300, 330, 378, 410, 518, 551, 587, 590, 640, 640, 655, 707, 759, 784, 866, 923, 940, 996, 1011, 1045, 1047, 1060, 1071, 1111, 1246, 1250, 1273, 1356, 1394, 1412, 1453, 1477, 1479, 1483, 1485, 1487, 1532, 1614, 1716, 1812, 3050, 3069, 3122, 3144, 3166, 3187, 3254, 3275, 3640
Zero-point energy: 425.3 kJ/mol
Entropy at 298.15 K (vibrations below 60 cm^-1 counted as 60): 461.7 J/(mol K)
Rotational constants (GHz): 2.265, 0.518, 0.424

CC(=O)Oc1ccc(C(N)=O)[nH]1, C7H8N2O3

Frequencies (harmonic, cm-1): 35, 54, 71, 92, 109, 158, 219, 241, 312, 327, 379, 423, 498, 526, 587, 595, 617, 641, 671, 687, 760, 769, 785, 852, 924, 980, 1012, 1048, 1062, 1071, 1092, 1145, 1253, 1266, 1304, 1390, 1412, 1466, 1479, 1485, 1487, 1533, 1610, 1636, 1740, 1810, 3069, 3145, 3187, 3247, 3275, 3611, 3639, 3746
Zero-point energy: 398.0 kJ/mol
Entropy at 298.15 K (vibrations below 60 cm^-1 counted as 60): 453.4 J/(mol K)
Rotational constants (GHz): 2.252, 0.524, 0.426

CC(=O)Oc1ccc(C)[nH]1, C7H9NO2

Frequencies (harmonic, cm-1): 32, 56, 90, 120, 159, 209, 290, 321, 364, 411, 547, 580, 597, 625, 662, 667, 755, 771, 829, 932, 986, 1003, 1013, 1045, 1065, 1068, 1071, 1193, 1266, 1283, 1308, 1412, 1420, 1436, 1480, 1487, 1488, 1491, 1512, 1568, 1642, 1791, 3034, 3069, 3093, 3137, 3144, 3185, 3251, 3273, 3660
Zero-point energy: 400.1 kJ/mol
Entropy at 298.15 K (vibrations below 60 cm^-1 counted as 60): 416.8 J/(mol K)
Rotational constants (GHz): 3.337, 0.811, 0.658

CC(=O)Oc1ccc(CO)[nH]1, C7H9NO3

Frequencies (harmonic, cm-1): 31, 52, 62, 87, 125, 170, 266, 305, 342, 366, 394, 443, 568, 588, 602, 634, 663, 729, 765, 777, 844, 929, 963, 1002, 1009, 1040, 1046, 1068, 1071, 1194, 1199, 1267, 1279, 1316, 1353, 1412, 1423, 1453, 1480, 1488, 1490, 1511, 1555, 1636, 1798, 3039, 3069, 3095, 3144, 3186, 3249, 3274, 3654, 3829
Zero-point energy: 414.7 kJ/mol
Entropy at 298.15 K (vibrations below 60 cm^-1 counted as 60): 440.1 J/(mol K)
Rotational constants (GHz): 2.293, 0.641, 0.518